Bond dissociation enthalpy by substituent, calculated (gas phase, 298.15 K, from a machine-learned potential, ±0.5 kcal/mol)

{"substituent": "H", "molecule": "OCCC1C=CC1", "product": "OCCC1[C]=CC1 + [H]", "bond_dissociation_enthalpy_kcal_per_mol": 110.8}
{"substituent": "4-(trifluoromethyl)phenyl", "molecule": "OCCC1C=C(c2ccc(C(F)(F)F)cc2)C1", "product": "OCCC1[C]=C(c2ccc(C(F)(F)F)cc2)C1 + [H]", "bond_dissociation_enthalpy_kcal_per_mol": 111.3}
{"substituent": "2-thienyl", "molecule": "OCCC1C=C(c2cccs2)C1", "product": "OCCC1[C]=C(c2cccs2)C1 + [H]", "bond_dissociation_enthalpy_kcal_per_mol": 111.9}
{"substituent": "phenoxy", "molecule": "OCCC1C=C(Oc2ccccc2)C1", "product": "OCCC1[C]=C(Oc2ccccc2)C1 + [H]", "bond_dissociation_enthalpy_kcal_per_mol": 113.0}
{"substituent": "acetamido", "molecule": "CC(=O)NC1=CC(CCO)C1", "product": "CC(=O)NC1=[C]C(CCO)C1 + [H]", "bond_dissociation_enthalpy_kcal_per_mol": 113.4}